Vibrations, computed (isolated molecules, harmonic)

CCn1c(O)nnc1B(O)O, C4H8BN3O3:

Vibrational wavenumbers, cm⁻¹: 46, 65, 104, 133, 146, 210, 295, 315, 327, 350, 397, 445, 547, 550, 574, 642, 659, 683, 726, 745, 770, 813, 983, 1001, 1036, 1069, 1093, 1120, 1164, 1202, 1266, 1323, 1370, 1399, 1420, 1424, 1456, 1496, 1502, 1512, 1528, 1595, 1608, 3049, 3088, 3127, 3134, 3152, 3793, 3813, 3853
Zero-point energy: 91.7 kcal/mol
Entropy at 298.15 K (vibrations below 60 cm^-1 counted as 60): 428.7 J/(mol K)
Rotational constants (GHz): 1.649, 0.937, 0.630

CCn1c(OC)nc2c1CC2, C8H12N2O:

Vibrational wavenumbers, cm⁻¹: 43, 79, 100, 125, 173, 194, 211, 231, 281, 285, 389, 437, 564, 617, 655, 692, 723, 795, 803, 810, 853, 909, 978, 1034, 1042, 1080, 1087, 1114, 1168, 1181, 1190, 1202, 1222, 1231, 1266, 1313, 1361, 1394, 1417, 1433, 1449, 1475, 1480, 1492, 1497, 1499, 1505, 1513, 1517, 1572, 1631, 3044, 3058, 3059, 3065, 3070, 3108, 3116, 3122, 3127, 3138, 3139, 3173
Zero-point energy: 122.3 kcal/mol
Entropy at 298.15 K (vibrations below 60 cm^-1 counted as 60): 431.5 J/(mol K)
Rotational constants (GHz): 1.548, 1.011, 0.656

CCn1c(S)c(C(N)=O)c([C@@H](O)OC)c1SCO, C10H16N2O4S2:

Vibrational wavenumbers, cm⁻¹: 39, 51, 54, 65, 77, 84, 119, 128, 138, 156, 164, 172, 188, 210, 218, 232, 265, 281, 299, 323, 329, 357, 362, 370, 388, 441, 471, 486, 565, 588, 607, 636, 661, 672, 680, 705, 728, 791, 797, 800, 831, 881, 931, 939, 940, 988, 1098, 1109, 1112, 1120, 1124, 1144, 1146, 1186, 1194, 1214, 1222, 1286, 1334, 1352, 1367, 1388, 1391, 1410, 1416, 1422, 1435, 1465, 1480, 1491, 1492, 1498, 1503, 1507, 1511, 1524, 1536, 1558, 1625, 1707, 2658, 3007, 3021, 3043, 3060, 3095, 3105, 3121, 3131, 3133, 3151, 3152, 3436, 3571, 3619, 3721
Zero-point energy: 168.1 kcal/mol
Entropy at 298.15 K (vibrations below 60 cm^-1 counted as 60): 610.9 J/(mol K)
Rotational constants (GHz): 0.405, 0.355, 0.218

CCn1cc(C(=O)O[C@@H]2[C@H]3CCC[C@@H]3S[C@@H]3NCC[C@@H]23)cn1, C16H23N3O2S:

Vibrational wavenumbers, cm⁻¹: 21, 25, 39, 46, 56, 67, 77, 98, 125, 133, 138, 168, 188, 208, 233, 252, 261, 295, 319, 342, 365, 383, 417, 423, 444, 467, 545, 560, 595, 618, 625, 652, 674, 694, 760, 776, 782, 800, 808, 829, 850, 854, 885, 897, 901, 919, 941, 953, 968, 974, 978, 1001, 1005, 1009, 1026, 1032, 1075, 1087, 1107, 1112, 1126, 1136, 1140, 1146, 1153, 1165, 1174, 1190, 1203, 1213, 1227, 1251, 1264, 1268, 1276, 1277, 1278, 1292, 1308, 1321, 1327, 1336, 1344, 1349, 1353, 1362, 1368, 1385, 1393, 1404, 1416, 1420, 1427, 1442, 1443, 1493, 1494, 1499, 1499, 1502, 1514, 1520, 1521, 1533, 1600, 1769, 2946, 3002, 3025, 3038, 3042, 3043, 3051, 3052, 3061, 3068, 3068, 3076, 3083, 3099, 3112, 3121, 3121, 3124, 3134, 3148, 3266, 3271, 3575
Zero-point energy: 240.9 kcal/mol
Entropy at 298.15 K (vibrations below 60 cm^-1 counted as 60): 629.7 J/(mol K)
Rotational constants (GHz): 0.481, 0.129, 0.108

CCn1cc(C(=O)O[C@@H]2[C@H]3CCC[C@H]3S[C@@H]3NCC[C@H]23)cn1, C16H23N3O2S:

Vibrational wavenumbers, cm⁻¹: 18, 20, 28, 41, 48, 78, 93, 101, 118, 145, 187, 196, 222, 230, 255, 276, 282, 308, 331, 353, 361, 385, 429, 433, 494, 526, 554, 561, 619, 630, 639, 671, 678, 694, 716, 755, 780, 800, 839, 842, 856, 868, 879, 898, 900, 902, 933, 940, 958, 966, 974, 982, 1006, 1008, 1028, 1034, 1046, 1062, 1071, 1107, 1108, 1125, 1127, 1147, 1149, 1168, 1187, 1206, 1207, 1214, 1234, 1242, 1246, 1249, 1272, 1278, 1291, 1304, 1317, 1321, 1330, 1331, 1346, 1351, 1353, 1364, 1371, 1381, 1386, 1393, 1419, 1421, 1431, 1439, 1442, 1492, 1492, 1496, 1496, 1498, 1510, 1512, 1519, 1527, 1596, 1775, 2966, 3005, 3029, 3036, 3040, 3044, 3051, 3067, 3073, 3078, 3087, 3096, 3096, 3103, 3107, 3115, 3119, 3124, 3133, 3148, 3266, 3271, 3554
Zero-point energy: 241.4 kcal/mol
Entropy at 298.15 K (vibrations below 60 cm^-1 counted as 60): 616.0 J/(mol K)
Rotational constants (GHz): 0.480, 0.132, 0.121